Bond lengths and angles of C=C(C)CC(=O)OC(=O)CCC#N (calculated, gas phase, atoms numbered as in the SMILES, hydrogens last)

bond	length (Å)
C1=C2	1.333
C2-C3	1.498
C2-C4	1.502
C4-C5	1.504
C5=O6	1.188
C5-O7	1.398
O7-C8	1.376
C8=O9	1.193
C8-C10	1.502
C10-C11	1.524
C11-C12	1.462
C12#N13	1.156
C1-H14	1.081
C1-H15	1.081
C3-H16	1.087
C3-H17	1.092
C3-H18	1.089
C4-H19	1.091
C4-H20	1.094
C10-H21	1.090
C10-H22	1.090
C11-H23	1.088
C11-H24	1.088

angle	value (degrees)
C1-C2-C3	123.0
C1-C2-C4	120.5
C3-C2-C4	116.5
C2-C4-C5	113.5
C4-C5-O6	128.2
C4-C5-O7	109.3
O6-C5-O7	122.5
C5-O7-C8	118.9
O7-C8-O9	123.9
O7-C8-C10	110.1
O9-C8-C10	125.9
C8-C10-C11	110.8
C10-C11-C12	111.0
C11-C12-N13	178.6